Isomers, computed (gas phase, 298.15 K)

**C5H15OPSSi (±0.8 kJ/mol)**

isomer                        enthalpy above the lowest of these (kJ/mol)
C[S@@](=O)[P@H]C[Si](C)(C)C   0
C[S@@](=O)[P@@H]C[Si](C)(C)C  4

**C8H11NO3 (±2 kJ/mol)**

isomer                           enthalpy above the lowest of these (kJ/mol)
CCc1oc(N)cc1C(=O)OC              0
COC(=O)c1nc(C(C)C)co1            13
O=C(CCO)NCc1ccco1                22
CO[C@@H]1C(=O)NC(=O)[C@H]1C1CC1  38
N#C[C@@](O)(CCC(=O)O)C1CC1       39
C#CCC[C@@H](OC(C)=O)C(N)=O       59
C=C[C@@H](O/C=C\C(N)=O)C(C)=O    87
CC#CCN(C=O)CC(=O)OC              130

**C7H13NO2S (±0.9 kJ/mol)**

isomer               enthalpy above the lowest of these (kJ/mol)
CSCOC(=O)/C=C/N(C)C  0
CSCOC(=O)/C=C\N(C)C  24